A molecule relaxed and distorted: calculated positions (Å); atoms in the order of the SMILES, hydrogens last

C=CCCC(=O)OC(=O)CO

Relaxed:
atom x y z
C1 0.68 -1.82 -1.76
C2 -0.37 -1.90 -0.94
C3 -1.61 -1.07 -1.08
C4 -1.82 -0.16 0.13
C5 -0.75 0.88 0.22
O6 -0.12 1.32 -0.71
O7 -0.56 1.31 1.49
C8 0.60 2.04 1.76
O9 0.52 3.03 2.41
C10 1.91 1.43 1.28
O11 1.86 0.07 0.97
H12 1.55 -2.44 -1.61
H13 0.69 -1.13 -2.59
H14 -0.34 -2.59 -0.11
H15 -2.48 -1.72 -1.18
H16 -1.55 -0.47 -1.99
H17 -1.85 -0.72 1.06
H18 -2.78 0.37 0.05
H19 2.25 2.05 0.45
H20 2.60 1.56 2.11
H21 1.58 -0.04 0.05

0.46 eV higher:
atom x y z
C1 0.70 -1.79 -1.77
C2 -0.33 -1.89 -0.95
C3 -1.62 -1.07 -1.08
C4 -1.83 -0.11 0.12
C5 -0.74 0.86 0.22
O6 -0.16 1.32 -0.73
O7 -0.56 1.27 1.51
C8 0.59 2.03 1.75
O9 0.54 3.05 2.42
C10 1.88 1.44 1.32
O11 1.85 0.10 1.00
H12 1.51 -2.46 -1.63
H13 0.68 -1.14 -2.55
H14 -0.34 -2.61 -0.15
H15 -2.50 -1.74 -1.17
H16 -1.56 -0.45 -2.01
H17 -1.86 -0.72 1.07
H18 -2.78 0.32 0.05
H19 2.26 2.07 0.46
H20 2.62 1.53 2.11
H21 1.58 -0.03 0.05